## Conformers (computed, isolated molecules, atoms numbered as in the SMILES, hydrogens last, machine-learned potential, ±0.1 kcal/mol)

### C#Cc1cccc(C(=O)CCO)c1

conformer: shape | relative energy (kcal/mol)
1: C6-C7-C8-O9 -3°; C7-C8-C10-C11 -177°; C8-C10-C11-O12 -64°; C10-C11-O12-H22 68°; hydrogen bond O12-H···O9 2.16 Å | 0.00
2: C6-C7-C8-O9 178°; C7-C8-C10-C11 -178°; C8-C10-C11-O12 -64°; C10-C11-O12-H22 68°; hydrogen bond O12-H···O9 2.16 Å | 0.24
3: C6-C7-C8-O9 0°; C7-C8-C10-C11 180°; C8-C10-C11-O12 -180°; C10-C11-O12-H22 -180° | 2.44
4: C6-C7-C8-O9 180°; C7-C8-C10-C11 -180°; C8-C10-C11-O12 180°; C10-C11-O12-H22 180° | 2.62
5: C6-C7-C8-O9 1°; C7-C8-C10-C11 -180°; C8-C10-C11-O12 176°; C10-C11-O12-H22 71° | 3.16

### C#Cc1cccc(C(=O)CN)c1

1: C6-C7-C8-O9 0°; C7-C8-C10-N11 180°; C8-C10-N11-H19 -58° | 0.00
2: C6-C7-C8-O9 180°; C7-C8-C10-N11 -180°; C8-C10-N11-H19 -58° | 0.22
3: C6-C7-C8-O9 -4°; C7-C8-C10-N11 -170°; C8-C10-N11-H19 -143° | 0.76
4: C6-C7-C8-O9 176°; C7-C8-C10-N11 -171°; C8-C10-N11-H19 -141° | 1.01

### C#Cc1cccc(C(=O)CO)c1

1: C6-C7-C8-O9 0°; C7-C8-C10-O11 -180°; C8-C10-O11-H19 0°; hydrogen bond O11-H···O9 1.99 Å | 0.00
2: C6-C7-C8-O9 -180°; C7-C8-C10-O11 180°; C8-C10-O11-H19 0°; hydrogen bond O11-H···O9 1.99 Å | 0.20
3: C6-C7-C8-O9 1°; C7-C8-C10-O11 58°; C8-C10-O11-H19 69° | 4.58
4: C6-C7-C8-O9 -179°; C7-C8-C10-O11 60°; C8-C10-O11-H19 67° | 4.65
5: C6-C7-C8-O9 21°; C7-C8-C10-O11 57°; C8-C10-O11-H19 -63° | 5.73

### C#Cc1cccc(C(=O)COC(C)=O)c1

1: C6-C7-C8-O9 1°; C7-C8-C10-O11 -179°; C8-C10-O11-C12 -75°; C10-O11-C12-C13 172° | 0.00
2: C6-C7-C8-O9 -3°; C7-C8-C10-O11 179°; C8-C10-O11-C12 75°; C10-O11-C12-C13 -174° | 0.02
3: C6-C7-C8-O9 -176°; C7-C8-C10-O11 180°; C8-C10-O11-C12 -74°; C10-O11-C12-C13 173° | 0.28
4: C6-C7-C8-O9 26°; C7-C8-C10-O11 29°; C8-C10-O11-C12 60°; C10-O11-C12-C13 -178° | 1.01
5: C6-C7-C8-O9 -152°; C7-C8-C10-O11 32°; C8-C10-O11-C12 61°; C10-O11-C12-C13 -179° | 1.50